**Calculated electron affinities of radicals (isolated molecules, 298.15 K, from a machine-learned potential, ±3 kJ/mol)**

radical	anion	electron affinity (kJ/mol)
CC(C)(C)n1nnc2ccc([O])cc21	CC(C)(C)n1nnc2ccc([O-])cc21	251.6
CC(C)(CBr)c1cnccc1[N]C(=O)NC1CCCC1	CC(C)(CBr)c1cnccc1[N-]C(=O)NC1CCCC1	311.1
CC(C)(CBr)c1cnccc1NC(=O)[N]C1CCCC1	CC(C)(CBr)c1cnccc1NC(=O)[N-]C1CCCC1	308.5
CC(C)([CH]C#N)C12CCCC1SCN2	CC(C)([CH-]C#N)C12CCCC1SCN2	176.8
CC(C)(CC(F)F)OC12CCCC1CCC([N]N)C2	CC(C)(CC(F)F)OC12CCCC1CCC([N-]N)C2	28.3
CC(C)(CC(F)F)OC12CCCC1CCC(N[NH])C2	CC(C)(CC(F)F)OC12CCCC1CCC(N[NH-])C2	42.3
CC(C)([CH]C(N)=O)OB(O)C1CCSCc2ccccc2C1	CC(C)([CH-]C(N)=O)OB(O)C1CCSCc2ccccc2C1	253.6
CC(C)(CC([NH])=O)OB(O)C1CCSCc2ccccc2C1	CC(C)(CC([NH-])=O)OB(O)C1CCSCc2ccccc2C1	364.5
CC(C)(CC(N)=O)OB([O])C1CCSCc2ccccc2C1	CC(C)(CC(N)=O)OB([O-])C1CCSCc2ccccc2C1	363.5
CC(C)([CH]C=O)Cc1c[nH]nn1	CC(C)([CH-]C=O)Cc1c[nH]nn1	216.3
CC(C)(CC=O)CC1=C[N]N=N1	CC(C)(CC=O)Cc1c[n-]nn1	347.5